# Geometry (computed, gas phase, Å, at the energy minimum)

## CC(=O)C[C@H](C#N)C(=O)O, C6H7NO3

17
CC(=O)C[C@H](C#N)C(=O)O C6H7NO3
C 0.9637 -0.3289 2.4691
C 0.7438 -0.6209 1.0137
O 0.6806 -1.7455 0.5705
C 0.6036 0.5834 0.1012
C -0.0020 0.1791 -1.2348
C 0.0174 1.2931 -2.1850
N 0.0430 2.1950 -2.9076
C -1.4350 -0.3030 -1.0393
O -2.0610 -0.1645 -0.0259
O -1.9011 -0.8947 -2.1437
H 1.2206 -1.2400 2.9988
H 1.7443 0.4205 2.5980
H 0.0423 0.0868 2.8793
H 1.5967 1.0102 -0.0528
H -0.0060 1.3462 0.5836
H 0.5586 -0.6507 -1.6653
H -2.8095 -1.1662 -1.9596

Rotational constants (GHz): 1.986, 0.965, 0.768

## CC(=O)C[C@H](C#N)C(N)=O, C6H8N2O2

18
CC(=O)C[C@H](C#N)C(N)=O C6H8N2O2
C 1.1976 -0.2181 -2.4847
C 0.3244 -0.1209 -1.2661
O -0.8250 0.2558 -1.3128
C 0.9586 -0.5081 0.0543
C -0.0234 -0.3912 1.2160
C -1.1359 -1.3341 1.1043
N -2.0285 -2.0676 1.0530
C -0.4707 1.0711 1.3761
N -1.7655 1.2794 1.6956
O 0.3625 1.9496 1.2951
H 1.5709 -1.2361 -2.5967
H 0.6333 0.0696 -3.3656
H 2.0629 0.4348 -2.3687
H 1.7952 0.1650 0.2441
H 1.3593 -1.5202 -0.0154
H 0.5063 -0.6319 2.1402
H -2.4506 0.5669 1.5160
H -2.0715 2.2359 1.7152

Rotational constants (GHz): 1.741, 1.161, 0.887

## CC(=O)C[C@H](C#N)CC1CCC1, C10H15NO

27
CC(=O)C[C@H](C#N)CC1CCC1 C10H15NO
C -0.2384 -2.5980 -3.1543
C 0.2237 -1.8577 -1.9284
O 1.2071 -1.1513 -1.9329
C -0.6063 -2.0605 -0.6757
C -0.2128 -1.1030 0.4469
C -0.7576 -1.5824 1.7213
N -1.2072 -1.9606 2.7178
C -0.6702 0.3351 0.1769
C -0.1449 1.3128 1.2036
C 1.3847 1.5318 1.2866
C 1.1064 3.0298 1.5392
C -0.2960 2.8251 0.9266
H -0.4246 -3.6459 -2.9207
H 0.5049 -2.5132 -3.9402
H -1.1822 -2.1713 -3.4965
H -1.6659 -1.9574 -0.9212
H -0.4684 -3.1000 -0.3669
H 0.8759 -1.1068 0.5315
H -0.2961 0.6177 -0.8088
H -1.7627 0.3644 0.1431
H -0.5401 1.0753 2.1939
H 1.9422 0.9805 2.0409
H 1.8463 1.3720 0.3106
H 1.0422 3.2423 2.6051
H 1.7660 3.7556 1.0707
H -1.1374 3.3462 1.3781
H -0.2885 3.0193 -0.1468

Rotational constants (GHz): 1.246, 0.553, 0.428

## CC(=O)C[C@H](C#N)COc1ccccc1, C12H13NO2

28
CC(=O)C[C@H](C#N)COc1ccccc1 C12H13NO2
C 2.8697 -2.6355 0.2961
C 2.6377 -1.2204 0.7474
O 3.2996 -0.2913 0.3391
C 1.5251 -1.0194 1.7554
C 1.1637 0.4533 1.9412
C 0.3108 0.6148 3.1235
N -0.3536 0.7342 4.0621
C 0.4874 1.0456 0.7107
O -0.6513 0.2551 0.4358
C -1.4028 0.5974 -0.6511
C -2.5234 -0.2004 -0.8826
C -3.3446 0.0642 -1.9656
C -3.0603 1.1232 -2.8268
C -1.9459 1.9116 -2.5874
C -1.1084 1.6582 -1.5008
H 2.8988 -3.3105 1.1508
H 3.7933 -2.6994 -0.2697
H 2.0337 -2.9459 -0.3324
H 0.6474 -1.5919 1.4553
H 1.8650 -1.4459 2.7022
H 2.0803 1.0209 2.1080
H 1.1888 1.0206 -0.1246
H 0.1966 2.0804 0.9051
H -2.7317 -1.0130 -0.2017
H -4.2117 -0.5573 -2.1384
H -3.7027 1.3281 -3.6703
H -1.7146 2.7366 -3.2461
H -0.2470 2.2864 -1.3350

Rotational constants (GHz): 0.881, 0.332, 0.284